## Computed conformers (isolated molecules, atoms numbered as in the SMILES, hydrogens last, ±0.4 kJ/mol)

### CC(=O)C/C=C/[C@H](O)C(C)(C)C

conformer,shape,energy above the lowest (kJ/mol)
1,C1-C2-C4-C5 172°; C2-C4-C5-C6 -124°; C5-C6-C7-O8 -116°; C6-C7-O8-H21 52°; C6-C7-C9-C10 60°,0.00
2,C1-C2-C4-C5 87°; C2-C4-C5-C6 -115°; C5-C6-C7-O8 -121°; C6-C7-O8-H21 54°; C6-C7-C9-C10 59°,1.48
3,C1-C2-C4-C5 82°; C2-C4-C5-C6 -111°; C5-C6-C7-O8 16°; C6-C7-O8-H21 55°; C6-C7-C9-C10 -55°,2.62
4,C1-C2-C4-C5 -65°; C2-C4-C5-C6 -114°; C5-C6-C7-O8 -123°; C6-C7-O8-H21 48°; C6-C7-C9-C10 -62°,4.01

### CS(=O)(=O)[C@H]1CCNC[C@H]1NC(=O)c1cncnn1

conformer,shape,energy above the lowest (kJ/mol)
1,C1-S2-C5-C6 178°; C9-C10-N11-C12 -141°; C10-N11-C12-O13 6°; N11-C12-C14-C15 178°; S2 on C5 equatorial; N11 on C10 axial,0.00
2,C1-S2-C5-C6 146°; C9-C10-N11-C12 -150°; C10-N11-C12-O13 0°; N11-C12-C14-C15 -175°; S2 on C5 axial; N11 on C10 equatorial,17.20
3,C1-S2-C5-C6 75°; C9-C10-N11-C12 -91°; C10-N11-C12-O13 0°; N11-C12-C14-C15 173°; S2 on C5 equatorial; N11 on C10 axial,18.11
4,C1-S2-C5-C6 46°; C9-C10-N11-C12 -168°; C10-N11-C12-O13 9°; N11-C12-C14-C15 178°; S2 on C5 axial; N11 on C10 equatorial,20.67

### CS(=O)(=O)[C@H]1CCNC[C@@H]1NC(=O)c1cncnn1

conformer,shape,energy above the lowest (kJ/mol)
1,C1-S2-C5-C6 -70°; C9-C10-N11-C12 137°; C10-N11-C12-O13 -11°; N11-C12-C14-C15 -179°; S2 on C5 equatorial; N11 on C10 equatorial,0.00
2,C1-S2-C5-C6 82°; C9-C10-N11-C12 166°; C10-N11-C12-O13 -3°; N11-C12-C14-C15 175°; S2 on C5 axial; N11 on C10 axial,4.41
3,C1-S2-C5-C6 157°; C9-C10-N11-C12 163°; C10-N11-C12-O13 1°; N11-C12-C14-C15 179°; S2 on C5 axial; N11 on C10 axial,9.90
4,C1-S2-C5-C6 50°; C9-C10-N11-C12 72°; C10-N11-C12-O13 -6°; N11-C12-C14-C15 -178°; S2 on C5 equatorial; N11 on C10 equatorial; hydrogen bond N11-H···O3 2.18 Å,10.76
5,C1-S2-C5-C6 -70°; C9-C10-N11-C12 -73°; C10-N11-C12-O13 14°; N11-C12-C14-C15 178°; S2 on C5 equatorial; N11 on C10 equatorial,11.79

### CC(C)(C)/C=C\OCS(C)(=O)=O

conformer,shape,energy above the lowest (kJ/mol)
1,C1-C2-C5-C6 -59°; C5-C6-O7-C8 179°; C6-O7-C8-S9 -80°; O7-C8-S9-C10 -55°,0.00
2,C1-C2-C5-C6 8°; C5-C6-O7-C8 175°; C6-O7-C8-S9 -80°; O7-C8-S9-C10 -54°,3.88

### CC[C@]1(N)[C@H](SC)CC[C@H]2OCN(COc3ncon3)[C@H]21

conformer,shape,energy above the lowest (kJ/mol)
1,C1-C2-C3-N4 66°; C2-C3-N4-H27 -69°; C3-C5-S6-C7 133°; C12-N13-C14-O15 -66°; N13-C14-O15-C16 179°,0.00
2,C1-C2-C3-N4 -55°; C2-C3-N4-H27 -53°; C3-C5-S6-C7 -174°; C12-N13-C14-O15 -74°; N13-C14-O15-C16 83°,8.42
3,C1-C2-C3-N4 66°; C2-C3-N4-H27 69°; C3-C5-S6-C7 163°; C12-N13-C14-O15 -63°; N13-C14-O15-C16 -179°,9.41
4,C1-C2-C3-N4 64°; C2-C3-N4-H27 -65°; C3-C5-S6-C7 111°; C12-N13-C14-O15 -72°; N13-C14-O15-C16 -170°; C2 on C3 axial; N4 on C3 equatorial; S6 on C5 equatorial; O11 on C10 equatorial; N13 on C21 axial,11.92
5,C1-C2-C3-N4 -42°; C2-C3-N4-H27 170°; C3-C5-S6-C7 93°; C12-N13-C14-O15 167°; N13-C14-O15-C16 -73°; C2 on C3 equatorial; N4 on C3 axial; S6 on C5 axial; O11 on C10 axial; N13 on C21 equatorial,13.00

### CC[C@]1(N)[C@H](SC)CC[C@H]2OCN(COc3ncon3)[C@@H]21

conformer,shape,energy above the lowest (kJ/mol)
1,C1-C2-C3-N4 33°; C2-C3-N4-H27 -72°; C3-C5-S6-C7 152°; C12-N13-C14-O15 -78°; N13-C14-O15-C16 -74°; C2 on C3 axial; N4 on C3 equatorial; S6 on C5 equatorial; O11 on C10 equatorial; N13 on C21 equatorial; hydrogen bond N4-H···N20 2.23 Å,0.00
2,C1-C2-C3-N4 -64°; C2-C3-N4-H27 -56°; C3-C5-S6-C7 108°; C12-N13-C14-O15 -78°; N13-C14-O15-C16 -75°; C2 on C3 axial; N4 on C3 equatorial; S6 on C5 equatorial; O11 on C10 equatorial; N13 on C21 equatorial; hydrogen bond N4-H···N20 2.27 Å,0.37
3,C1-C2-C3-N4 -67°; C2-C3-N4-H27 -63°; C3-C5-S6-C7 -93°; C12-N13-C14-O15 59°; N13-C14-O15-C16 177°; C2 on C3 axial; N4 on C3 equatorial; S6 on C5 equatorial; O11 on C10 equatorial; N13 on C21 equatorial,9.58
4,C1-C2-C3-N4 -66°; C2-C3-N4-H27 -66°; C3-C5-S6-C7 148°; C12-N13-C14-O15 59°; N13-C14-O15-C16 174°; C2 on C3 axial; N4 on C3 equatorial; S6 on C5 equatorial; O11 on C10 equatorial; N13 on C21 equatorial,11.50
5,C1-C2-C3-N4 -48°; C2-C3-N4-H27 -174°; C3-C5-S6-C7 148°; C12-N13-C14-O15 -70°; N13-C14-O15-C16 -179°; C2 on C3 axial; N4 on C3 equatorial; S6 on C5 equatorial; O11 on C10 equatorial; N13 on C21 equatorial,17.13